Conformers (calculated, isolated molecules, atoms numbered as in the SMILES, hydrogens last, ±0.004 eV)

C(=C/C1CC1)/C=C/C=C/C1CC1:

conformer: shape | ΔE (eV)
1: C1-C2-C3-C4 154°; C2-C1-C6-C7 179°; C6-C7-C8-C9 -180°; C8-C9-C10-C11 -17° | 0.000
2: C1-C2-C3-C4 158°; C2-C1-C6-C7 38°; C6-C7-C8-C9 -179°; C8-C9-C10-C11 146° | 0.002
3: C1-C2-C3-C4 -130°; C2-C1-C6-C7 37°; C6-C7-C8-C9 -180°; C8-C9-C10-C11 50° | 0.073
4: C1-C2-C3-C4 131°; C2-C1-C6-C7 178°; C6-C7-C8-C9 25°; C8-C9-C10-C11 -146° | 0.077
5: C1-C2-C3-C4 139°; C2-C1-C6-C7 179°; C6-C7-C8-C9 29°; C8-C9-C10-C11 89° | 0.131

C(=C/C1CC1)/C=C/C=C\C1CC1:

1: C1-C2-C3-C4 76°; C2-C1-C6-C7 179°; C6-C7-C8-C9 -179°; C8-C9-C10-C11 -76° | 0.000
2: C1-C2-C3-C4 127°; C2-C1-C6-C7 180°; C6-C7-C8-C9 -38°; C8-C9-C10-C11 -159° | 0.026
3: C1-C2-C3-C4 123°; C2-C1-C6-C7 25°; C6-C7-C8-C9 179°; C8-C9-C10-C11 147° | 0.029
4: C1-C2-C3-C4 -163°; C2-C1-C6-C7 -35°; C6-C7-C8-C9 -178°; C8-C9-C10-C11 155° | 0.037
5: C1-C2-C3-C4 -77°; C2-C1-C6-C7 -180°; C6-C7-C8-C9 179°; C8-C9-C10-C11 -36° | 0.048

C(=C/C=C/C1CC1)/C=C/C1CC1:

1: C1-C2-C3-C4 -179°; C3-C4-C5-C6 -90°; C2-C1-C8-C9 180°; C8-C9-C10-C11 89° | 0.000
2: C1-C2-C3-C4 -180°; C3-C4-C5-C6 21°; C2-C1-C8-C9 -180°; C8-C9-C10-C11 92° | 0.001
3: C1-C2-C3-C4 -179°; C3-C4-C5-C6 20°; C2-C1-C8-C9 -179°; C8-C9-C10-C11 38° | 0.015
4: C1-C2-C3-C4 39°; C3-C4-C5-C6 -18°; C2-C1-C8-C9 -174°; C8-C9-C10-C11 34° | 0.174

C(/C=C\C1CC1)=C/C=C/Cc1ccccc1:

1: C7-C1-C2-C3 -177°; C2-C3-C4-C5 144°; C1-C7-C8-C9 179°; C8-C9-C10-C11 119°; C9-C10-C11-C12 117° | 0.000
2: C7-C1-C2-C3 178°; C2-C3-C4-C5 145°; C1-C7-C8-C9 180°; C8-C9-C10-C11 -1°; C9-C10-C11-C12 90° | 0.067
3: C7-C1-C2-C3 51°; C2-C3-C4-C5 154°; C1-C7-C8-C9 -176°; C8-C9-C10-C11 117°; C9-C10-C11-C12 -65° | 0.077
4: C7-C1-C2-C3 -50°; C2-C3-C4-C5 -151°; C1-C7-C8-C9 168°; C8-C9-C10-C11 87°; C9-C10-C11-C12 28° | 0.083
5: C7-C1-C2-C3 178°; C2-C3-C4-C5 77°; C1-C7-C8-C9 -180°; C8-C9-C10-C11 120°; C9-C10-C11-C12 104° | 0.085

C(/C=C\Cc1ccccc1)=C/C=C/C1CC1:

1: C11-C1-C2-C3 -177°; C2-C3-C4-C5 108°; C3-C4-C5-C6 118°; C1-C11-C12-C13 179°; C12-C13-C14-C15 146° | 0.000
2: C11-C1-C2-C3 -177°; C2-C3-C4-C5 -75°; C3-C4-C5-C6 -19°; C1-C11-C12-C13 -180°; C12-C13-C14-C15 146° | 0.051
3: C11-C1-C2-C3 179°; C2-C3-C4-C5 110°; C3-C4-C5-C6 -53°; C1-C11-C12-C13 179°; C12-C13-C14-C15 18° | 0.055
4: C11-C1-C2-C3 -177°; C2-C3-C4-C5 108°; C3-C4-C5-C6 119°; C1-C11-C12-C13 179°; C12-C13-C14-C15 -18° | 0.056
5: C11-C1-C2-C3 176°; C2-C3-C4-C5 117°; C3-C4-C5-C6 115°; C1-C11-C12-C13 -179°; C12-C13-C14-C15 44° | 0.072

C(=C/C1CC1)/C=C/C=C/Cc1ccccc1:

1: C1-C2-C3-C4 -52°; C2-C1-C6-C7 179°; C6-C7-C8-C9 180°; C8-C9-C10-C11 -119°; C9-C10-C11-C12 -125° | 0.000
2: C1-C2-C3-C4 123°; C2-C1-C6-C7 -179°; C6-C7-C8-C9 -179°; C8-C9-C10-C11 120°; C9-C10-C11-C12 130° | 0.000
3: C1-C2-C3-C4 -75°; C2-C1-C6-C7 -176°; C6-C7-C8-C9 -178°; C8-C9-C10-C11 3°; C9-C10-C11-C12 85° | 0.001
4: C1-C2-C3-C4 131°; C2-C1-C6-C7 178°; C6-C7-C8-C9 178°; C8-C9-C10-C11 114°; C9-C10-C11-C12 -61° | 0.003
5: C1-C2-C3-C4 -76°; C2-C1-C6-C7 -179°; C6-C7-C8-C9 -180°; C8-C9-C10-C11 121°; C9-C10-C11-C12 101° | 0.011